Conformers (computed, gas phase, atoms numbered as in the SMILES, hydrogens last, ±0.1 kcal/mol)

CS[C@]1(O)C[C@@H]2C[C@@H](C(F)(F)F)CS[C@H]2O1:

conformer: shape | energy above the lowest (kcal/mol)
1: C1-S2-C3-O4 60°; S2-C3-O4-H20 60°; C7-C8-C9-F10 60°; C5 on C6 equatorial; C9 on C8 axial; O16 on C15 equatorial | 0.00
2: C1-S2-C3-O4 -167°; S2-C3-O4-H20 63°; C7-C8-C9-F10 60°; C5 on C6 equatorial; C9 on C8 axial; O16 on C15 equatorial | 0.08
3: C1-S2-C3-O4 -168°; S2-C3-O4-H20 64°; C7-C8-C9-F10 -174° | 0.59
4: C1-S2-C3-O4 59°; S2-C3-O4-H20 61°; C7-C8-C9-F10 -174° | 0.65
5: C1-S2-C3-O4 -56°; S2-C3-O4-H20 144°; C7-C8-C9-F10 -179°; C5 on C6 equatorial; C9 on C8 axial; O16 on C15 equatorial | 0.83

CS[C@]1(O)CCCC[C@H]1C#C[C@@]12CSCC[C@H]1O[C@H](N)C2:

1: C1-S2-C3-O4 58°; S2-C3-O4-H25 59°; O18-C19-N20-H43 -60°; S2 on C3 equatorial; O4 on C3 axial; C10 on C9 equatorial; C11 on C12 axial; C21 on C12 equatorial; O18 on C17 equatorial; hydrogen bond O4-H···O18 2.20 Å | 0.00
2: C1-S2-C3-O4 -47°; S2-C3-O4-H25 -55°; O18-C19-N20-H43 -60°; S2 on C3 equatorial; O4 on C3 axial; C10 on C9 equatorial; C11 on C12 axial; C21 on C12 equatorial; O18 on C17 equatorial | 5.25
3: C1-S2-C3-O4 61°; S2-C3-O4-H25 62°; O18-C19-N20-H43 -58° | 6.10
4: C1-S2-C3-O4 51°; S2-C3-O4-H25 59°; O18-C19-N20-H43 -172° | 6.39
5: C1-S2-C3-O4 -180°; S2-C3-O4-H25 -62°; O18-C19-N20-H43 -58°; S2 on C3 equatorial; O4 on C3 axial; C10 on C9 equatorial; C11 on C12 axial; C21 on C12 equatorial; O18 on C17 equatorial | 7.13

CS[C@]1(O)CN[C@]2(/N=C(\C=O)c3ccc(CN)cc3N)CC[C@H]21:

1: C1-S2-C3-O4 -61°; S2-C3-O4-H27 175°; N6-C7-N8-C9 -44°; N8-C9-C10-O11 -76°; N8-C9-C12-C13 179°; hydrogen bond O4-H···N8 2.06 Å; hydrogen bond N20-H···N8 2.00 Å | 0.00
2: C1-S2-C3-O4 -60°; S2-C3-O4-H27 174°; N6-C7-N8-C9 -43°; N8-C9-C10-O11 -76°; N8-C9-C12-C13 179°; hydrogen bond O4-H···N8 2.06 Å; hydrogen bond N20-H···N8 1.98 Å | 0.41
3: C1-S2-C3-O4 58°; S2-C3-O4-H27 174°; N6-C7-N8-C9 -44°; N8-C9-C10-O11 -76°; N8-C9-C12-C13 177°; hydrogen bond O4-H···N8 2.09 Å; hydrogen bond N20-H···N8 1.99 Å | 1.15
4: C1-S2-C3-O4 -61°; S2-C3-O4-H27 155°; N6-C7-N8-C9 -55°; N8-C9-C10-O11 -70°; N8-C9-C12-C13 148°; hydrogen bond O4-H···N8 2.04 Å; hydrogen bond N20-H···O4 2.26 Å | 3.05
5: C1-S2-C3-O4 -60°; S2-C3-O4-H27 157°; N6-C7-N8-C9 -54°; N8-C9-C10-O11 -70°; N8-C9-C12-C13 130°; hydrogen bond O4-H···N8 1.97 Å; hydrogen bond N20-H···O4 2.24 Å | 3.43

CS[C@]1(O)CN[C@@]2(/N=C(/C=O)c3ccc(CN)cc3N)CC[C@H]21:

1: C1-S2-C3-O4 62°; S2-C3-O4-H27 55°; N6-C7-N8-C9 105°; N8-C9-C10-O11 -173°; N8-C9-C12-C13 119°; hydrogen bond N20-H···N6 2.07 Å | 0.00
2: C1-S2-C3-O4 -60°; S2-C3-O4-H27 -48°; N6-C7-N8-C9 98°; N8-C9-C10-O11 -168°; N8-C9-C12-C13 -58°; hydrogen bond N20-H···O11 2.13 Å | 1.15
3: C1-S2-C3-O4 62°; S2-C3-O4-H27 55°; N6-C7-N8-C9 86°; N8-C9-C10-O11 167°; N8-C9-C12-C13 96° | 2.09
4: C1-S2-C3-O4 -62°; S2-C3-O4-H27 -49°; N6-C7-N8-C9 -7°; N8-C9-C10-O11 -167°; N8-C9-C12-C13 -67°; hydrogen bond N20-H···O11 2.24 Å | 2.86
5: C1-S2-C3-O4 180°; S2-C3-O4-H27 -59°; N6-C7-N8-C9 41°; N8-C9-C10-O11 167°; N8-C9-C12-C13 60°; hydrogen bond N20-H···O11 2.13 Å | 3.90

CS[C@]1(O)NC[C@H]2C[C@H](P(C)C)C[C@@H]21:

1: C1-S2-C3-O4 -42°; S2-C3-O4-H18 -79°; C8-C9-P10-C11 76° | 0.00
2: C1-S2-C3-O4 -42°; S2-C3-O4-H18 -79°; C8-C9-P10-C11 -45° | 0.51
3: C1-S2-C3-O4 -41°; S2-C3-O4-H18 -80°; C8-C9-P10-C11 -168° | 0.61
4: C1-S2-C3-O4 72°; S2-C3-O4-H18 33°; C8-C9-P10-C11 177° | 0.94

CS[C@]1(O)NC[C@@H]2C[C@H](P(C)C)C[C@@H]21:

1: C1-S2-C3-O4 -54°; S2-C3-O4-H18 -51°; C8-C9-P10-C11 73° | 0.00
2: C1-S2-C3-O4 50°; S2-C3-O4-H18 -84°; C8-C9-P10-C11 175° | 0.74
3: C1-S2-C3-O4 -55°; S2-C3-O4-H18 -51°; C8-C9-P10-C11 -175° | 0.88
4: C1-S2-C3-O4 -55°; S2-C3-O4-H18 -50°; C8-C9-P10-C11 -47° | 0.95
5: C1-S2-C3-O4 -54°; S2-C3-O4-H18 -78°; C8-C9-P10-C11 173° | 1.57